**Reaction energies, calculated (gas phase, 298.15 K, machine-learned potential, ±0.6 kcal/mol)**

reaction: reaction enthalpy (kcal/mol) | ΔG (kcal/mol) | log10 K
- CC1CC(N(C)CCl)OC1=O + Cl ⇌ CC1CC(N(C)C)OC1=O + ClCl: 31.7 | 31.3 | -22.9
- CN(C)C1CC(CCl)C(=O)O1 + Cl ⇌ CC1CC(N(C)C)OC1=O + ClCl: 28.0 | 27.4 | -20.1
- N#Cc1cn[nH]c1CCCl + Cl ⇌ CCc1[nH]ncc1C#N + ClCl: 28.8 | 27.8 | -20.4
- C#N + CCc1[nH]ncc1C ⇌ CCc1[nH]ncc1C#N + C: -11.5 | -10.3 | 7.6
- CC(Cl)c1[nH]ncc1C#N + Cl ⇌ CCc1[nH]ncc1C#N + ClCl: 28.8 | 27.8 | -20.4
- ClC(c1ccccc1)c1ccncc1 + Cl ⇌ c1ccc(Cc2ccncc2)cc1 + ClCl: 27.5 | 26.7 | -19.6
- Clc1cnccc1Cc1ccccc1 + Cl ⇌ c1ccc(Cc2ccncc2)cc1 + ClCl: 29.7 | 28.9 | -21.2
- Clc1cc(Cc2ccccc2)ccn1 + Cl ⇌ c1ccc(Cc2ccncc2)cc1 + ClCl: 31.1 | 30.3 | -22.2
- O=[N+]([O-])c1cnccc1Cc1ccccc1 + O ⇌ c1ccc(Cc2ccncc2)cc1 + O[N+](=O)[O-]: 26.9 | 24.9 | -18.2
- COC(C)NCC(C)=O ⇌ COC(C)=NCC(C)=O + [H][H]: 13.5 | 4.1 | -3.0
- COC(C)=NCC(C)=NO + O ⇌ COC(C)=NCC(C)=O + NO: 11.2 | 9.6 | -7.1
- COC(C)=NCC(C)(O)O ⇌ COC(C)=NCC(C)=O + O: 8.7 | -3.7 | 2.7
- COC(C)=NCC(C)(O)C#N ⇌ COC(C)=NCC(C)=O + C#N: 15.0 | 2.8 | -2.1